## Conformers, calculated (isolated molecules, atoms numbered as in the SMILES, hydrogens last, ±0.4 kJ/mol)

### Cc1cncc(N[C@@H](CN[C@@H]2CCNC2)[C@H]2CCCS2)c1

conformer	shape	energy above the lowest (kJ/mol)
1	C5-C6-N7-C8 50°; C6-N7-C8-C9 75°; N7-C8-C9-N10 61°; C8-C9-N10-C11 -164°; C9-N10-C11-C12 -65°	0.00
2	C5-C6-N7-C8 33°; C6-N7-C8-C9 60°; N7-C8-C9-N10 52°; C8-C9-N10-C11 164°; C9-N10-C11-C12 -79°	2.80
3	C5-C6-N7-C8 -145°; C6-N7-C8-C9 -91°; N7-C8-C9-N10 87°; C8-C9-N10-C11 -168°; C9-N10-C11-C12 -169°	6.12
4	C5-C6-N7-C8 31°; C6-N7-C8-C9 60°; N7-C8-C9-N10 52°; C8-C9-N10-C11 150°; C9-N10-C11-C12 174°	6.22
5	C5-C6-N7-C8 -14°; C6-N7-C8-C9 83°; N7-C8-C9-N10 -170°; C8-C9-N10-C11 -178°; C9-N10-C11-C12 -67°	7.81

### Cc1cncc(N[C@@H](CN[C@H]2CCNC2)[C@@H]2CCCS2)c1

conformer	shape	energy above the lowest (kJ/mol)
1	C5-C6-N7-C8 154°; C6-N7-C8-C9 110°; N7-C8-C9-N10 62°; C8-C9-N10-C11 167°; C9-N10-C11-C12 169°	0.00
2	C5-C6-N7-C8 -161°; C6-N7-C8-C9 66°; N7-C8-C9-N10 -166°; C8-C9-N10-C11 83°; C9-N10-C11-C12 65°	2.76
3	C5-C6-N7-C8 -40°; C6-N7-C8-C9 135°; N7-C8-C9-N10 -59°; C8-C9-N10-C11 -73°; C9-N10-C11-C12 165°	10.30
4	C5-C6-N7-C8 45°; C6-N7-C8-C9 76°; N7-C8-C9-N10 -58°; C8-C9-N10-C11 171°; C9-N10-C11-C12 175°	11.98
5	C5-C6-N7-C8 145°; C6-N7-C8-C9 115°; N7-C8-C9-N10 -54°; C8-C9-N10-C11 178°; C9-N10-C11-C12 83°	14.54

### Cc1cncc(N[C@@H](CN[C@H]2CCNC2)[C@H]2CCCS2)c1

conformer	shape	energy above the lowest (kJ/mol)
1	C5-C6-N7-C8 51°; C6-N7-C8-C9 75°; N7-C8-C9-N10 61°; C8-C9-N10-C11 -165°; C9-N10-C11-C12 -179°	0.00
2	C5-C6-N7-C8 -134°; C6-N7-C8-C9 65°; N7-C8-C9-N10 50°; C8-C9-N10-C11 -176°; C9-N10-C11-C12 177°	2.28
3	C5-C6-N7-C8 22°; C6-N7-C8-C9 136°; N7-C8-C9-N10 -51°; C8-C9-N10-C11 -80°; C9-N10-C11-C12 92°	2.95
4	C5-C6-N7-C8 13°; C6-N7-C8-C9 153°; N7-C8-C9-N10 -58°; C8-C9-N10-C11 180°; C9-N10-C11-C12 176°	5.88
5	C5-C6-N7-C8 16°; C6-N7-C8-C9 151°; N7-C8-C9-N10 -51°; C8-C9-N10-C11 174°; C9-N10-C11-C12 63°; hydrogen bond N7-H···N10 2.22 Å	10.12

### C[Si](C)(CCCO)c1cc(F)ccc1Cl

conformer	shape	energy above the lowest (kJ/mol)
1	C1-Si2-C4-C5 -73°; Si2-C4-C5-C6 179°; C4-C5-C6-O7 -179°; C5-C6-O7-H28 -60°; C1-Si2-C8-C9 -3°	0.00
2	C1-Si2-C4-C5 -153°; Si2-C4-C5-C6 -57°; C4-C5-C6-O7 -55°; C5-C6-O7-H28 -66°; C1-Si2-C8-C9 -116°	0.26
3	C1-Si2-C4-C5 -86°; Si2-C4-C5-C6 59°; C4-C5-C6-O7 57°; C5-C6-O7-H28 177°; C1-Si2-C8-C9 -2°	0.50
4	C1-Si2-C4-C5 -164°; Si2-C4-C5-C6 -173°; C4-C5-C6-O7 61°; C5-C6-O7-H28 66°; C1-Si2-C8-C9 -115°	0.62
5	C1-Si2-C4-C5 54°; Si2-C4-C5-C6 176°; C4-C5-C6-O7 63°; C5-C6-O7-H28 -63°; C1-Si2-C8-C9 -120°	2.20